**Conformers (computed, gas phase, atoms numbered as in the SMILES, hydrogens last, ±0.4 kJ/mol)**

Nc1ccc([C@H](N)C(=O)NCc2cccs2)cc1

conformer: shape, ΔE (kJ/mol)
1: H19-N1-C2-C3 -156°; C4-C5-C6-N7 -144°; C5-C6-N7-H24 50°; C5-C6-C8-O9 -80°; C6-C8-N10-C11 -154°, 0.0
2: H19-N1-C2-C3 -26°; C4-C5-C6-N7 -96°; C5-C6-N7-H24 -41°; C5-C6-C8-O9 124°; C6-C8-N10-C11 164°, 5.3
3: H19-N1-C2-C3 26°; C4-C5-C6-N7 -143°; C5-C6-N7-H24 -162°; C5-C6-C8-O9 157°; C6-C8-N10-C11 179°, 5.3
4: H19-N1-C2-C3 156°; C4-C5-C6-N7 26°; C5-C6-N7-H24 166°; C5-C6-C8-O9 -82°; C6-C8-N10-C11 -176°, 7.3

Nc1ccc(CNC(=O)[C@H](N)CCO)cc1

1: H17-N1-C2-C3 -27°; C4-C5-C6-N7 -132°; C5-C6-N7-C8 -113°; C6-N7-C8-O9 -8°; N7-C8-C10-N11 -27°; hydrogen bond O14-H···O9 2.09 Å, 0.0
2: H17-N1-C2-C3 -157°; C4-C5-C6-N7 -86°; C5-C6-N7-C8 163°; C6-N7-C8-O9 3°; N7-C8-C10-N11 -153°; hydrogen bond O14-H···N11 1.98 Å, 9.0
3: H17-N1-C2-C3 26°; C4-C5-C6-N7 59°; C5-C6-N7-C8 -140°; C6-N7-C8-O9 1°; N7-C8-C10-N11 -152°; hydrogen bond O14-H···N11 1.97 Å, 9.1
4: H17-N1-C2-C3 -157°; C4-C5-C6-N7 81°; C5-C6-N7-C8 -157°; C6-N7-C8-O9 3°; N7-C8-C10-N11 -16°; hydrogen bond N11-H···O14 2.27 Å, 14.4
5: H17-N1-C2-C3 156°; C4-C5-C6-N7 71°; C5-C6-N7-C8 -92°; C6-N7-C8-O9 -5°; N7-C8-C10-N11 -25°, 14.4

C#C[C@H](N)C(=O)OC

1: C2-C3-N4-H11 -75°; C2-C3-C5-O6 95°; C3-C5-O7-C8 176°, 0.0
2: C2-C3-N4-H11 -53°; C2-C3-C5-O6 120°; C3-C5-O7-C8 180°, 1.8
3: C2-C3-N4-H11 57°; C2-C3-C5-O6 -102°; C3-C5-O7-C8 -180°, 4.4
4: C2-C3-N4-H11 -63°; C2-C3-C5-O6 -104°; C3-C5-O7-C8 -178°, 7.3
5: C2-C3-N4-H11 72°; C2-C3-C5-O6 147°; C3-C5-O7-C8 -177°, 7.6

C#C[C@H](N)C(=O)OCN

1: C2-C3-N4-H12 -76°; C2-C3-C5-O6 96°; C3-C5-O7-C8 176°; C5-O7-C8-N9 -180°; O7-C8-N9-H16 -62°, 0.0
2: C2-C3-N4-H12 -53°; C2-C3-C5-O6 122°; C3-C5-O7-C8 180°; C5-O7-C8-N9 -175°; O7-C8-N9-H16 -61°, 1.7
3: C2-C3-N4-H12 57°; C2-C3-C5-O6 -98°; C3-C5-O7-C8 -179°; C5-O7-C8-N9 -176°; O7-C8-N9-H16 -61°, 4.5
4: C2-C3-N4-H12 -62°; C2-C3-C5-O6 -103°; C3-C5-O7-C8 -178°; C5-O7-C8-N9 179°; O7-C8-N9-H16 -61°, 7.6

C#C[C@H](N)C(=O)OCS(C)(=O)=O

1: C2-C3-N4-H15 -71°; C2-C3-C5-O6 96°; C3-C5-O7-C8 174°; C5-O7-C8-S9 -98°; O7-C8-S9-C10 62°, 0.0
2: C2-C3-N4-H15 -51°; C2-C3-C5-O6 -119°; C3-C5-O7-C8 169°; C5-O7-C8-S9 -99°; O7-C8-S9-C10 61°, 0.8
3: C2-C3-N4-H15 -61°; C2-C3-C5-O6 106°; C3-C5-O7-C8 176°; C5-O7-C8-S9 -99°; O7-C8-S9-C10 61°, 1.6
4: C2-C3-N4-H15 -175°; C2-C3-C5-O6 117°; C3-C5-O7-C8 -172°; C5-O7-C8-S9 101°; O7-C8-S9-C10 65°, 3.1
5: C2-C3-N4-H15 -59°; C2-C3-C5-O6 115°; C3-C5-O7-C8 -176°; C5-O7-C8-S9 76°; O7-C8-S9-C10 -108°, 3.1

C#C[C@H](N)C(=O)OC[N+](=O)[O-]

1: C2-C3-N4-H14 -57°; C2-C3-C5-O6 118°; C3-C5-O7-C8 -175°; C5-O7-C8-N9 79°; O7-C8-N9-O10 176°, 0.0
2: C2-C3-N4-H14 47°; C2-C3-C5-O6 99°; C3-C5-O7-C8 175°; C5-O7-C8-N9 -80°; O7-C8-N9-O10 -175°, 1.8
3: C2-C3-N4-H14 -54°; C2-C3-C5-O6 122°; C3-C5-O7-C8 178°; C5-O7-C8-N9 -79°; O7-C8-N9-O10 5°, 3.1
4: C2-C3-N4-H14 -60°; C2-C3-C5-O6 -122°; C3-C5-O7-C8 170°; C5-O7-C8-N9 -79°; O7-C8-N9-O10 6°, 3.2
5: C2-C3-N4-H14 -173°; C2-C3-C5-O6 143°; C3-C5-O7-C8 -171°; C5-O7-C8-N9 78°; O7-C8-N9-O10 -5°, 5.8